# Enthalpies of isomers (calculated, isolated molecules, 298.15 K)

## C8H10N2O3 (±0.6 kcal/mol)

isomer: ΔH relative to the lowest isomer listed (kcal/mol)
- N#C[C@]1(N)CCC[C@H]1OC(=O)C=O: 22.9
- O=C(O)n1cc2c(n1)CCCCO2: 12.7
- COC(=O)c1c[nH]c(CC(C)=O)n1: 0.0

## C16H25N5S2 (±0.3 kcal/mol)

- CSc1ccnc(/N=N/[C@]23CCC[C@H]2CCN[C@@H]3S)c1N(C)C: 2.1
- CSc1ccnc(/N=N/[C@]23CCC[C@H]2CCN[C@H]3S)c1N(C)C: 1.6
- CSc1ccnc(/N=N/[C@]23CCC[C@@H]2CCN[C@@H]3S)c1N(C)C: 0.0

## C7H8O2 (±0.19 kcal/mol)

- C#C[C@H](C=O)/C=C\OC: 2.1
- C#C[C@H](C=O)/C=C/OC: 0.0

## C6H11O2P (±0.19 kcal/mol)

- CC(=O)C[P@H]C[C@@H]1CO1: 0.2
- CC(=O)C[P@H]C[C@H]1CO1: 0.0

## C12H13NO3S2 (±0.3 kcal/mol)

- C=C[C@H](S/C=C\c1ccc([N+](=O)[O-])cc1)[S@@](C)=O: 1.3
- C=C[C@H](S/C=C\c1ccc([N+](=O)[O-])cc1)[S@](C)=O: 1.3
- C=C[C@H](S/C=C/c1ccc([N+](=O)[O-])cc1)[S@](C)=O: 0.4
- C=C[C@H](S/C=C/c1ccc([N+](=O)[O-])cc1)[S@@](C)=O: 0.0

## C8H14N2Si (±0.5 kcal/mol)

- C#CC[C@](N)(C#N)[Si](C)(C)C: 16.3
- Nc1ccc(C[C@H](N)[SiH3])cc1: 0.0

## C5H8O (±0.3 kcal/mol)

- C#C[C@H](O)CC: 4.3
- C#CC[C@H](C)O: 0.0

## C14H18O (±0.2 kcal/mol)

- CO[C@H]1CCC=C[C@@H]1Cc1ccccc1: 0.0
- CO[C@H]1CCC=C[C@H]1Cc1ccccc1: 0.0